Computed geometry and vibrations (isolated molecules, Å, at the energy minimum):

**COC(=O)C(=O)c1nnc(Cl)o1, C5H3ClN2O4**

15
COC(=O)C(=O)c1nnc(Cl)o1 C5H3ClN2O4
C 0.0450 -1.0684 -0.9432
C -0.2197 2.1656 2.1111
H -0.4128 1.8719 3.1349
H -0.7880 3.0520 1.8456
O -0.0357 2.1848 -0.5463
O -0.2465 -2.1788 -1.6614
C -0.9654 -0.0071 -0.7672
C 0.9099 -2.8623 -1.5600
N 1.8242 -2.2693 -0.8661
H 0.8388 2.3464 1.9497
Cl 1.0132 -4.3504 -2.3250
C -0.4798 1.2167 0.0044
N 1.2419 -1.0731 -0.4569
O -0.6496 1.0500 1.3084
O -2.0754 -0.0779 -1.2281

Frequencies (harmonic, cm-1): 8, 47, 73, 125, 137, 155, 186, 223, 291, 333, 342, 398, 487, 564, 653, 698, 748, 783, 830, 946, 981, 1003, 1054, 1069, 1184, 1216, 1228, 1313, 1419, 1480, 1498, 1505, 1520, 1563, 1770, 1815, 3075, 3163, 3196
Zero-point energy: 55.9 kcal/mol
Entropy at 298.15 K (vibrations below 60 cm^-1 counted as 60): 446.5 J/(mol K)
Rotational constants (GHz): 2.312, 0.387, 0.357

**CC(=O)NC[C@H](N)CC(C)C, C8H18N2O**

29
CC(=O)NC[C@H](N)CC(C)C C8H18N2O
H 0.5749 -1.1058 0.8267
C 2.2179 -0.0708 1.7021
H 2.5996 -0.9420 2.2337
C 0.7243 -0.2081 1.4318
H 0.4355 1.9073 1.2180
H -0.8108 0.4777 -2.3177
H 0.8298 1.0880 -0.2826
C -1.2342 0.9978 0.2479
H 1.7972 -1.3946 -3.0341
C 0.7452 -1.2917 -3.2904
H -2.4858 2.3380 -0.6796
C -1.6437 -0.2437 -0.5377
C -0.0686 -1.4061 -2.0242
O 0.0084 -2.3874 -1.3019
H 0.3746 -1.1982 3.3229
H -2.7113 -0.1833 -0.7654
H 0.0447 0.5343 3.3484
N -0.8893 -0.3576 -1.7640
H 2.7784 0.0295 0.7724
H -1.4755 -1.1532 0.0337
H -1.0945 -0.5761 2.5839
H 0.5899 -0.3523 -3.8166
H -1.8413 1.0182 1.1597
H -1.0790 2.9940 -0.2023
C -0.0360 -0.3718 2.7430
H 0.4815 -2.1183 -3.9463
N -1.4908 2.1640 -0.6086
C 0.2392 1.0007 0.6333
H 2.4195 0.8114 2.3137

Frequencies (harmonic, cm-1): 36, 46, 59, 66, 102, 134, 168, 232, 234, 254, 285, 290, 329, 352, 404, 430, 456, 476, 532, 616, 635, 661, 831, 835, 872, 896, 934, 942, 974, 987, 1009, 1012, 1050, 1060, 1106, 1109, 1158, 1175, 1208, 1232, 1255, 1282, 1300, 1322, 1376, 1383, 1390, 1407, 1408, 1412, 1422, 1434, 1481, 1485, 1494, 1495, 1502, 1505, 1511, 1517, 1556, 1656, 1738, 2997, 3001, 3022, 3024, 3030, 3046, 3056, 3062, 3094, 3100, 3109, 3112, 3133, 3143, 3144, 3495, 3581, 3635
Zero-point energy: 164.8 kcal/mol
Entropy at 298.15 K (vibrations below 60 cm^-1 counted as 60): 486.3 J/(mol K)
Rotational constants (GHz): 1.227, 0.771, 0.591

**C[Si](C)(C)CC(=O)CC=O, C7H14O2Si**

24
C[Si](C)(C)CC(=O)CC=O C7H14O2Si
H 0.9116 1.2852 1.4222
H 0.6860 2.8465 -1.7965
Si -0.2412 0.8212 -0.7070
C -1.8630 0.4191 0.1206
H -1.9172 -0.6155 0.4612
H 0.1138 -1.3946 -1.7561
C 0.0960 -0.3612 -2.1050
H -0.6778 -0.2810 -2.8700
H 1.0591 -0.1563 -2.5734
H -1.0582 2.7401 -2.0298
C 0.0059 -2.6385 1.4876
C -0.2540 2.5861 -1.3089
H -0.2011 -0.6966 2.3544
C 0.5954 -1.3511 2.0098
C 1.4748 -0.7184 0.9360
C 1.1847 0.6890 0.5489
H -2.6835 0.5777 -0.5816
H 2.0727 1.1118 0.0779
H 0.7316 -3.3420 1.0519
O 2.3353 -1.3884 0.4017
H -0.4096 3.2828 -0.4842
H 1.2534 -1.5986 2.8464
O -1.1750 -2.8847 1.5132
H -2.0397 1.0673 0.9808

Frequencies (harmonic, cm-1): 14, 65, 72, 92, 113, 143, 160, 174, 182, 196, 222, 223, 234, 261, 396, 484, 541, 552, 640, 682, 688, 705, 715, 722, 765, 799, 835, 868, 873, 876, 899, 1020, 1036, 1100, 1139, 1189, 1226, 1292, 1298, 1305, 1321, 1409, 1448, 1454, 1456, 1457, 1464, 1470, 1473, 1480, 1739, 1778, 2985, 3025, 3028, 3030, 3044, 3052, 3104, 3111, 3113, 3114, 3115, 3117, 3118, 3138
Zero-point energy: 122.7 kcal/mol
Entropy at 298.15 K (vibrations below 60 cm^-1 counted as 60): 490.9 J/(mol K)
Rotational constants (GHz): 1.568, 0.753, 0.644

**CN(/C=C/[Si](C)(C)C)CCCO, C9H21NOSi**

33
CN(/C=C/[Si](C)(C)C)CCCO C9H21NOSi
H -2.1343 -2.9068 1.8402
C -2.9983 -2.5068 1.2951
O -2.8154 -2.6475 -0.1017
H -1.9915 0.4568 -1.7173
N -1.4710 -0.1179 0.2202
H 2.8268 -0.9998 -2.4741
H 4.0749 2.6879 -0.8084
C 2.9875 2.6074 -0.7673
H -2.1549 1.7460 -0.5100
H 0.0271 1.2667 -1.5803
C -0.0947 0.0693 0.1331
C 0.5877 0.7466 -0.8093
H 2.8514 -1.1570 0.6187
H 4.1821 0.1321 -2.4584
H -2.2106 0.8205 1.9590
H 2.5811 3.1732 -1.6073
H 2.6471 3.0870 0.1511
H 4.2142 -0.0434 0.6409
H -2.1337 -2.0089 -0.3432
H -3.8600 -3.1198 1.5533
H -3.5434 -1.0481 2.7647
C 3.0946 0.0553 -2.4095
H 0.4401 -0.4448 0.9249
C -3.2394 -1.0660 1.7153
H -4.0723 -0.6618 1.1385
C -2.2777 0.6716 -0.6901
C 3.1244 -0.1010 0.6392
H 2.6871 0.5560 -3.2892
C -2.0011 -0.1898 1.5840
H -1.2126 -0.6072 2.2121
H -3.3233 0.4049 -0.5685
H 2.7710 0.3240 1.5798
Si 2.4373 0.8213 -0.8354

Frequencies (harmonic, cm-1): 24, 31, 72, 89, 90, 129, 152, 164, 172, 180, 187, 194, 200, 222, 249, 282, 288, 325, 355, 382, 430, 494, 550, 579, 630, 674, 698, 699, 750, 756, 776, 816, 825, 859, 863, 876, 897, 908, 936, 993, 1016, 1091, 1108, 1116, 1152, 1191, 1215, 1244, 1284, 1285, 1290, 1292, 1304, 1350, 1383, 1387, 1398, 1424, 1454, 1457, 1458, 1460, 1462, 1470, 1471, 1479, 1484, 1497, 1501, 1517, 1521, 1651, 2977, 2985, 2992, 3025, 3025, 3026, 3042, 3070, 3092, 3097, 3102, 3105, 3107, 3108, 3110, 3112, 3113, 3139, 3151, 3152, 3729
Zero-point energy: 182.2 kcal/mol
Entropy at 298.15 K (vibrations below 60 cm^-1 counted as 60): 545.8 J/(mol K)
Rotational constants (GHz): 1.514, 0.308, 0.302

**CN(O)[C@H]1SCC[C@H](C(=O)CN)[C@H](OC(F)(F)F)S1, C9H15F3N2O3S2**

34
CN(O)[C@H]1SCC[C@H](C(=O)CN)[C@H](OC(F)(F)F)S1 C9H15F3N2O3S2
H -1.5753 -1.6607 4.1099
H 1.7643 -0.5855 3.0084
N 0.6692 2.3851 -4.2085
H -0.8394 -0.1527 0.5826
C 0.8663 0.8278 -2.2477
H -0.6649 -2.7573 3.0496
H 1.0138 -1.9583 -2.1363
O -0.7362 1.7478 -0.2628
S 1.2732 0.7187 1.1334
C 0.1781 -0.1767 -1.3247
H -0.6789 1.1261 3.1229
H -0.4990 -2.3227 0.1157
H 2.0644 -1.1317 -0.9967
F -1.8667 2.0247 1.6452
H 0.8861 3.2002 -3.6498
C 0.0290 1.3924 -3.3789
C -0.6145 -1.8516 3.6433
F -2.8338 1.0564 -0.0053
C 0.5718 -2.3955 -0.0804
N -0.3300 -0.7164 2.7712
O 2.0240 1.1363 -2.0855
C 1.0249 -0.7323 2.2122
H 0.7599 -3.4235 -0.3896
C 1.0339 -1.4325 -1.1798
H -0.7924 -0.4342 -1.7622
H -0.8851 1.8008 -2.9428
O -0.3478 0.4077 3.6707
C -1.9235 1.9861 0.3054
H -0.2899 0.5429 -3.9921
S 1.4992 -2.3074 1.4733
C -0.1354 0.4645 0.0248
H 1.5635 2.0331 -4.5255
H 0.1484 -1.9676 4.4198
F -2.3572 3.1558 -0.1196

Frequencies (harmonic, cm-1): 21, 31, 43, 58, 66, 72, 91, 117, 118, 151, 186, 190, 199, 213, 219, 248, 259, 279, 289, 306, 326, 376, 380, 402, 407, 433, 466, 475, 516, 525, 593, 623, 633, 665, 678, 689, 723, 772, 819, 836, 866, 876, 889, 918, 930, 962, 971, 1001, 1055, 1060, 1095, 1112, 1126, 1152, 1165, 1174, 1181, 1204, 1207, 1213, 1238, 1261, 1270, 1278, 1314, 1319, 1338, 1362, 1377, 1389, 1400, 1408, 1427, 1443, 1459, 1477, 1489, 1490, 1507, 1679, 1780, 3011, 3013, 3019, 3024, 3045, 3050, 3077, 3086, 3101, 3113, 3131, 3177, 3508, 3584, 3813
Zero-point energy: 161.7 kcal/mol
Entropy at 298.15 K (vibrations below 60 cm^-1 counted as 60): 621.1 J/(mol K)
Rotational constants (GHz): 0.404, 0.271, 0.191

**CN(O)[C@H]1SCC[C@@H](C(=O)CN)[C@H](OC(F)(F)F)S1, C9H15F3N2O3S2**

34
CN(O)[C@H]1SCC[C@@H](C(=O)CN)[C@H](OC(F)(F)F)S1 C9H15F3N2O3S2
O -1.1620 -2.7725 2.8213
H 3.1837 1.1621 -3.7560
H -0.4282 -3.2243 2.3951
F -2.0881 -0.2627 -3.1663
H -1.6814 -0.2106 3.2334
F -0.9592 -1.7115 -2.0396
C 1.4574 0.8251 2.2607
H 2.2263 2.7240 -2.1433
O -0.9995 0.4346 -1.4474
C 1.9613 0.7705 0.8220
N 2.2821 1.5980 -3.9027
H -0.1002 -0.8234 -0.0448
H 1.7227 0.9012 -4.3773
C -0.3218 0.2324 -0.1938
O 2.0624 -0.3305 -1.8624
H -3.2901 -2.8618 1.4398
H 2.3900 -0.2141 0.6325
H -3.4222 -1.7532 2.8244
C 0.9485 1.0693 -0.2848
C -3.0132 -1.8829 1.8177
H 2.3173 0.8989 2.9275
S -1.4167 0.7901 1.1478
F -2.7733 -0.9076 -1.2326
H 0.6636 2.2733 -2.7692
C 1.6824 1.9054 -2.6261
C 1.6134 0.7679 -1.6291
C -1.1040 -0.5048 2.3493
S 0.6480 -0.6817 2.8519
H 2.7718 1.4975 0.7198
H -3.4023 -1.1156 1.1568
H 0.8245 1.6893 2.4525
H 0.6550 2.1222 -0.2556
N -1.5555 -1.8000 1.8303
C -1.6929 -0.6047 -1.9517

Frequencies (harmonic, cm-1): 24, 26, 35, 52, 64, 70, 92, 118, 142, 150, 182, 194, 202, 224, 240, 255, 282, 288, 305, 315, 330, 355, 364, 395, 415, 427, 453, 469, 496, 510, 550, 627, 644, 668, 691, 705, 742, 791, 818, 849, 866, 874, 886, 901, 921, 955, 977, 1025, 1049, 1067, 1082, 1107, 1134, 1153, 1165, 1174, 1192, 1208, 1213, 1223, 1234, 1260, 1272, 1288, 1296, 1318, 1335, 1361, 1376, 1382, 1391, 1399, 1403, 1444, 1455, 1458, 1488, 1497, 1506, 1678, 1780, 3003, 3014, 3021, 3028, 3043, 3060, 3074, 3094, 3113, 3119, 3130, 3177, 3507, 3583, 3814
Zero-point energy: 161.7 kcal/mol
Entropy at 298.15 K (vibrations below 60 cm^-1 counted as 60): 618.3 J/(mol K)
Rotational constants (GHz): 0.423, 0.265, 0.191